Conformers (calculated, isolated molecules, atoms numbered as in the SMILES, hydrogens last, machine-learned potential, ±0.1 kcal/mol)

NNCC(=O)NCc1cc(C(=O)O[C@@H]2CNCSC2)nnc1NO:

conformer: shape, energy above the lowest (kcal/mol)
1: H25-N1-N2-C3 34°; N1-N2-C3-C4 83°; N2-C3-C4-O5 -162°; C3-C4-N6-C7 180°; C4-N6-C7-C8 -95°; hydrogen bond N23-H···O5 1.84 Å; hydrogen bond O24-H···N21 1.90 Å, 0.00
2: H25-N1-N2-C3 156°; N1-N2-C3-C4 60°; N2-C3-C4-O5 26°; C3-C4-N6-C7 173°; C4-N6-C7-C8 -83°; O13 on C14 equatorial; hydrogen bond N6-H···O24 2.30 Å, 1.24
3: H25-N1-N2-C3 64°; N1-N2-C3-C4 56°; N2-C3-C4-O5 -173°; C3-C4-N6-C7 -169°; C4-N6-C7-C8 64°; O13 on C14 axial; hydrogen bond O24-H···N21 1.87 Å, 2.09
4: H25-N1-N2-C3 158°; N1-N2-C3-C4 -83°; N2-C3-C4-O5 -112°; C3-C4-N6-C7 -163°; C4-N6-C7-C8 85°; O13 on C14 equatorial, 2.20
5: H25-N1-N2-C3 157°; N1-N2-C3-C4 -161°; N2-C3-C4-O5 -163°; C3-C4-N6-C7 179°; C4-N6-C7-C8 -94°; hydrogen bond N23-H···O5 1.84 Å; hydrogen bond O24-H···N21 1.90 Å, 3.37

NNCC(=O)c1cncs1:

1: H11-N1-N2-C3 155°; N1-N2-C3-C4 65°; N2-C3-C4-O5 12°; C3-C4-C6-C7 3°, 0.00
2: H11-N1-N2-C3 156°; N1-N2-C3-C4 65°; N2-C3-C4-O5 10°; C3-C4-C6-C7 -175°, 1.17
3: H11-N1-N2-C3 -40°; N1-N2-C3-C4 63°; N2-C3-C4-O5 9°; C3-C4-C6-C7 4°, 1.67
4: H11-N1-N2-C3 152°; N1-N2-C3-C4 162°; N2-C3-C4-O5 -20°; C3-C4-C6-C7 -4°, 2.92
5: H11-N1-N2-C3 156°; N1-N2-C3-C4 -63°; N2-C3-C4-O5 140°; C3-C4-C6-C7 -2°, 3.16

NNC[C@@](CBr)(OC(=O)c1nnno1)[C@@H](Cl)/C=N\O:

1: H20-N1-N2-C3 35°; N1-N2-C3-C4 94°; N2-C3-C4-C5 177°; C3-C4-C5-Br6 65°; C3-C4-O7-C8 -163°, 0.00
2: H20-N1-N2-C3 -158°; N1-N2-C3-C4 82°; N2-C3-C4-C5 -76°; C3-C4-C5-Br6 -66°; C3-C4-O7-C8 51°, 0.18
3: H20-N1-N2-C3 -82°; N1-N2-C3-C4 -97°; N2-C3-C4-C5 61°; C3-C4-C5-Br6 67°; C3-C4-O7-C8 -161°, 0.88
4: H20-N1-N2-C3 33°; N1-N2-C3-C4 172°; N2-C3-C4-C5 -54°; C3-C4-C5-Br6 -59°; C3-C4-O7-C8 -147°, 1.81
5: H20-N1-N2-C3 -85°; N1-N2-C3-C4 -174°; N2-C3-C4-C5 -51°; C3-C4-C5-Br6 86°; C3-C4-O7-C8 -179°, 2.18

NNC[C@@](CBr)(OC(=O)c1nnno1)[C@H](Cl)/C=N/O:

1: H20-N1-N2-C3 33°; N1-N2-C3-C4 166°; N2-C3-C4-C5 52°; C3-C4-C5-Br6 55°; C3-C4-O7-C8 -178°, 0.00
2: H20-N1-N2-C3 35°; N1-N2-C3-C4 -63°; N2-C3-C4-C5 -40°; C3-C4-C5-Br6 -50°; C3-C4-O7-C8 68°, 3.12
3: H20-N1-N2-C3 34°; N1-N2-C3-C4 166°; N2-C3-C4-C5 -54°; C3-C4-C5-Br6 -41°; C3-C4-O7-C8 -178°, 3.18
4: H20-N1-N2-C3 178°; N1-N2-C3-C4 -56°; N2-C3-C4-C5 80°; C3-C4-C5-Br6 61°; C3-C4-O7-C8 -161°, 3.77
5: H20-N1-N2-C3 35°; N1-N2-C3-C4 119°; N2-C3-C4-C5 -98°; C3-C4-C5-Br6 59°; C3-C4-O7-C8 50°, 3.92

NNC[C@@H](CS)N1CO[C@@H]2SC[C@@H](/C=N/O)[C@H]2C1:

1: H19-N1-N2-C3 32°; N1-N2-C3-C4 75°; N2-C3-C4-C5 54°; C3-C4-C5-S6 -87°; C4-C5-S6-H27 73°; C4 on N7 axial; S11 on C10 equatorial; C13 on C17 equatorial, 0.00
2: H19-N1-N2-C3 33°; N1-N2-C3-C4 74°; N2-C3-C4-C5 54°; C3-C4-C5-S6 -89°; C4-C5-S6-H27 76°; C4 on N7 axial; S11 on C10 equatorial; C13 on C17 equatorial, 0.44
3: H19-N1-N2-C3 35°; N1-N2-C3-C4 157°; N2-C3-C4-C5 -62°; C3-C4-C5-S6 -164°; C4-C5-S6-H27 -29°; C4 on N7 axial; S11 on C10 equatorial; C13 on C17 equatorial, 2.22
4: H19-N1-N2-C3 33°; N1-N2-C3-C4 174°; N2-C3-C4-C5 52°; C3-C4-C5-S6 57°; C4-C5-S6-H27 77°; C4 on N7 axial; S11 on C10 equatorial; C13 on C17 equatorial, 2.40
5: H19-N1-N2-C3 26°; N1-N2-C3-C4 -65°; N2-C3-C4-C5 -53°; C3-C4-C5-S6 -59°; C4-C5-S6-H27 72°; C4 on N7 equatorial; S11 on C10 equatorial; C13 on C17 equatorial; hydrogen bond N1-H···N7 2.17 Å, 2.86

NNC[C@@H](CS)N1CO[C@@H]2SC[C@H](/C=N/O)[C@H]2C1:

1: H19-N1-N2-C3 -34°; N1-N2-C3-C4 -63°; N2-C3-C4-C5 -161°; C3-C4-C5-S6 -61°; C4-C5-S6-H27 -66°; C4 on N7 equatorial; S11 on C10 equatorial; C13 on C17 equatorial, 0.00
2: H19-N1-N2-C3 -89°; N1-N2-C3-C4 79°; N2-C3-C4-C5 63°; C3-C4-C5-S6 70°; C4-C5-S6-H27 69°; C4 on N7 equatorial; S11 on C10 equatorial; C13 on C17 equatorial, 0.71
3: H19-N1-N2-C3 -87°; N1-N2-C3-C4 79°; N2-C3-C4-C5 57°; C3-C4-C5-S6 60°; C4-C5-S6-H27 -84°; C4 on N7 equatorial; S11 on C10 equatorial; C13 on C17 equatorial, 1.08
4: H19-N1-N2-C3 -86°; N1-N2-C3-C4 -177°; N2-C3-C4-C5 169°; C3-C4-C5-S6 58°; C4-C5-S6-H27 -77°; C4 on N7 equatorial; S11 on C10 equatorial; C13 on C17 equatorial, 1.52
5: H19-N1-N2-C3 157°; N1-N2-C3-C4 -174°; N2-C3-C4-C5 65°; C3-C4-C5-S6 63°; C4-C5-S6-H27 82°; C4 on N7 equatorial; S11 on C10 equatorial; C13 on C17 equatorial, 2.15